Relaxed molecules: calculated positions (Å); atoms in no particular order

atom x y z
H1 2.39 1.91 3.43
H2 -2.25 -0.92 0.32
C3 2.92 1.08 2.97
H4 3.24 1.36 1.97
H5 0.16 -1.61 -3.36
H6 3.79 0.80 3.57
C7 0.58 0.29 1.88
H8 0.85 -0.01 -3.22
C9 -2.22 0.28 -2.34
H10 -0.21 -1.68 1.66
C11 -1.33 -0.32 0.39
H12 -2.60 0.53 -3.33
O13 0.61 1.42 1.43
H14 -2.87 0.49 -1.50
O15 0.62 -1.09 -0.72
C16 -0.58 -0.65 1.67
H17 -1.63 0.72 0.39
C18 -0.09 -0.55 -3.33
H19 -0.55 -0.27 -4.28
H20 -1.24 -0.55 2.53
C21 -0.48 -0.59 -0.84
C22 -1.00 -0.25 -2.19
S23 1.87 -0.37 2.89

Bonds of each atom but hydrogen, with their lengths:
C3: H1 1.09, H4 1.09, H6 1.09, S23 1.79
C7: O13 1.22, C16 1.51, S23 1.77
C9: H12 1.09, H14 1.08, C22 1.34
C11: H2 1.10, C16 1.52, H17 1.08, C21 1.52
O13: C7 1.22
O15: C21 1.21
C16: C7 1.51, H10 1.09, C11 1.52, H20 1.09
C18: H5 1.09, H8 1.09, H19 1.09, C22 1.49
C21: C11 1.52, O15 1.21, C22 1.49
C22: C9 1.34, C18 1.49, C21 1.49
S23: C3 1.79, C7 1.77

Double bonds: C7=O13, C9=C22, O15=C21

SMILES: C=C(C)C(=O)CCC(=O)SC

Atoms in the order of the SMILES: C9, C22, C18, C21, O15, C11, C16, C7, O13, S23, C3

---

atom x y z
F1 2.51 1.56 -1.90
O2 0.99 1.22 1.24
C3 -1.00 0.05 -0.78
C4 -0.31 -1.37 1.28
H5 -0.66 -2.28 1.77
C6 -2.53 -1.51 0.19
C7 -1.31 -0.94 0.25
H8 0.11 1.45 -1.86
H9 -1.71 0.06 -1.60
C10 1.11 1.22 0.03
H11 2.66 2.67 -0.23
H12 -3.24 -1.22 -0.57
H13 -2.83 -2.26 0.90
H14 -0.15 -0.60 2.02
H15 0.65 -1.58 0.82
C16 0.04 0.90 -0.93
H17 3.22 0.99 -0.11
C18 2.46 1.64 -0.53

Bonds of each atom but hydrogen, with their lengths:
F1: C18 1.37
O2: C10 1.22
C3: C7 1.46, H9 1.08, C16 1.35
C4: H5 1.09, C7 1.50, H14 1.08, H15 1.09
C6: C7 1.35, H12 1.08, H13 1.08
C7: C3 1.46, C4 1.50, C6 1.35
C10: O2 1.22, C16 1.47, C18 1.52
C16: C3 1.35, H8 1.08, C10 1.47
C18: F1 1.37, C10 1.52, H11 1.09, H17 1.08

Double bonds: O2=C10, C3=C16, C6=C7

SMILES: C=C(C)/C=C\C(=O)CF

Atoms in the order of the SMILES: C6, C7, C4, C3, C16, C10, O2, C18, F1

---

atom x y z
C1 -2.38 2.71 0.08
H2 -2.69 2.35 1.05
C3 2.55 -1.75 0.96
H4 -1.43 -1.30 -0.87
C5 0.28 -1.26 0.06
C6 0.59 0.20 -0.19
H7 1.44 0.52 0.41
H8 1.98 -1.96 -1.05
H9 0.80 0.38 -1.25
H10 1.27 -3.14 0.04
O11 -0.50 1.06 0.24
H12 -0.12 -1.35 1.08
H13 4.07 -1.19 2.55
O14 -2.55 0.29 -0.85
C15 1.56 -2.09 -0.05
H16 -1.66 3.52 0.16
O17 -1.06 1.86 -2.01
O18 -0.61 -1.80 -0.89
H19 -3.24 3.02 -0.51
S20 -1.64 1.39 -0.80
C21 3.35 -1.45 1.81

Bonds of each atom but hydrogen, with their lengths:
C1: H2 1.08, H16 1.09, H19 1.09, S20 1.75
C3: C15 1.45, C21 1.21
C5: C6 1.51, H12 1.10, C15 1.53, O18 1.41
C6: C5 1.51, H7 1.09, H9 1.10, O11 1.45
O11: C6 1.45, S20 1.58
O14: S20 1.43
C15: C3 1.45, C5 1.53, H8 1.09, H10 1.09
O17: S20 1.42
O18: H4 0.96, C5 1.41
S20: C1 1.75, O11 1.58, O14 1.43, O17 1.42
C21: C3 1.21, H13 1.06

Double bonds: O14=S20, O17=S20
Triple bond: C3#C21

SMILES: C#CC[C@H](O)COS(C)(=O)=O

Atoms in the order of the SMILES: C21, C3, C15, C5, O18, C6, O11, S20, C1, O14, O17